A distorted molecule: computed positions (bohr), displacements from the relaxed shape (bohr), forces (hartree/bohr, ±0.00018) and work on the way back, half of force times distance (hartree); atoms in the order of the SMILES, hydrogens last

C=C(C)/C=C/OCC(=C)NC(C)=O

atom x y z dx dy dz Fx Fy Fz work
C1 -2.934 -7.340 4.408 0.160 -0.097 -0.062 -0.0801 0.0744 0.0313 0.0110
C2 -1.441 -5.818 3.077 -0.032 0.410 0.206 0.0822 -0.1224 -0.0297 0.0295
C3 1.115 -7.468 2.053 0.140 0.131 -0.127 -0.0091 0.0305 0.1381 0.0074
C4 -1.634 -3.565 1.825 0.246 0.185 0.062 -0.1617 0.0153 0.0908 0.0157
C5 -0.314 -2.510 0.233 -0.014 0.095 0.074 0.1371 0.0512 -0.1330 0.0034
O6 -0.624 -0.172 -0.881 0.157 0.061 -0.157 -0.0346 -0.0171 0.0684 0.0086
C7 0.826 0.564 -3.004 0.247 0.158 -0.043 -0.1071 -0.0654 -0.0359 0.0176
C8 0.235 3.197 -3.443 -0.086 0.011 -0.027 0.0282 0.0082 -0.0902 -0.0001
C9 -0.048 4.225 -5.929 0.071 0.114 -0.204 0.0581 -0.2931 0.2910 0.0443
N10 0.814 4.342 -1.355 0.085 -0.247 -0.145 -0.0085 0.1179 0.1588 0.0264
C11 0.701 7.232 -1.022 -0.270 0.071 -0.014 0.0450 -0.1376 0.0444 0.0113
C12 1.277 8.188 1.433 -0.032 0.075 -0.229 0.1188 -0.1222 0.0918 0.0170
O13 0.990 8.559 -2.678 0.023 -0.017 0.135 -0.0097 0.0825 -0.1290 0.0095
H14 -4.813 -6.664 5.332 0.001 -0.406 0.374 0.0258 0.0051 -0.0273 0.0061
H15 -2.690 -8.936 5.466 0.089 0.140 0.154 0.0331 -0.0491 0.0058 0.0015
H16 1.091 -7.966 0.225 0.029 -0.014 0.075 -0.0033 -0.0095 -0.0693 0.0026
H17 1.065 -9.382 3.267 -0.012 0.024 0.114 0.0106 0.0480 -0.0259 0.0010
H18 2.744 -6.056 2.597 0.104 0.438 -0.091 -0.0215 -0.0402 -0.0134 0.0093
H19 -3.471 -2.615 2.150 0.135 0.167 -0.132 0.0079 0.0028 0.0065 -0.0003
H20 1.351 -3.640 -0.440 -0.104 -0.194 0.043 -0.0066 0.0207 0.0008 0.0016
H21 2.437 -0.445 -2.709 -0.135 -0.361 -0.020 0.0688 0.0004 -0.0064 0.0047
H22 -0.337 -0.461 -4.387 -0.182 0.181 0.188 0.0197 -0.0011 -0.0207 0.0038
H23 0.012 5.730 -6.047 0.172 -0.378 0.048 0.0111 0.4574 -0.0527 0.0868
H24 -0.518 3.002 -6.912 -0.110 0.212 0.339 -0.0720 -0.1926 -0.1855 0.0479
H25 0.543 3.600 0.681 -0.052 0.010 0.279 0.0059 0.0075 -0.0860 0.0121
H26 0.029 9.434 1.779 -0.066 -0.312 -0.148 -0.0832 0.0999 0.0354 0.0155
H27 3.432 8.918 1.776 0.172 0.187 -0.109 -0.0576 -0.0161 -0.0197 0.0054
H28 1.072 6.519 3.064 0.181 -0.179 -0.028 0.0028 0.0449 -0.0385 0.0032

Sum of the work: 0.4028 hartree. Energy above the relaxed shape: 0.3813 hartree